# Proton affinities of OCCc1ccc(-c2ccc(Cl)cc2)[nH]1, calculated (gas phase, 298.15 K, from a machine-learned potential, ±0.03 eV)

| ion formed | atom | proton affinity (eV) |
| --- | --- | --- |
| [OH2+]CCc1ccc(-c2ccc(Cl)cc2)[nH]1 | O | 8.486 |